## Tautomers, calculated (isolated molecules, 298.15 K, ±0.02 eV)

tautomer A       tautomer B       ΔH (A to B) (eV)  ΔG (A to B) (eV)
COOC(C)CC(=O)OC  COOC(C)C=C(O)OC  1.088             1.093
COOC(C)CNC(C)=O  C=C(O)NCC(C)OOC  1.102             1.137
COOC(C)CNC(C)=O  COOC(C)CN=C(C)O  0.594             0.615